Calculated geometry (isolated molecules, Å, at the energy minimum)

CS[C@H]1CCC[C@@H](NC(C)=O)O1, C8H15NO2S

Rotational constants (GHz): 1.079, 0.670, 0.501

27
CS[C@H]1CCC[C@@H](NC(C)=O)O1
H 1.931 3.546 0.315
H 2.419 3.174 -1.336
H 2.609 1.955 -0.051
C 0.578 2.298 -0.748
H 0.857 0.674 0.468
C -1.333 -1.995 1.037
O -0.140 2.896 -1.529
C -1.952 0.394 0.912
H -0.444 -0.427 2.226
H 1.643 -0.633 -1.820
H -0.915 -2.807 1.632
H -1.583 1.177 -1.064
N 0.170 1.196 -0.052
C -1.088 0.548 -0.330
C 1.981 2.757 -0.434
H -2.961 0.134 0.587
O -0.897 -0.702 -0.995
C -1.426 -0.698 1.831
H 3.070 -1.536 -1.256
H -0.593 -2.656 -0.886
S 1.279 -1.766 0.270
H 1.717 -2.401 -2.008
H -2.088 -0.827 2.687
H -2.001 1.359 1.416
H -2.333 -2.294 0.718
C -0.490 -1.804 -0.216
C 1.989 -1.562 -1.372

C=CC/C(CC(=O)O)=N/O, C6H9NO3

Rotational constants (GHz): 1.503, 0.998, 0.708

19
C=CC/C(CC(=O)O)=N/O
C -1.714 -1.148 -0.335
N 1.126 -0.313 -1.837
C 1.357 -0.197 0.520
H -1.350 0.591 -1.499
H 0.944 2.351 2.868
H 1.916 1.932 0.679
H 2.356 -0.527 0.235
H 0.379 0.593 2.967
O -3.041 -0.950 -0.453
H -1.135 0.794 0.238
H -3.459 -1.795 -0.244
C 1.416 1.132 1.215
O -1.236 -2.206 -0.027
H 0.924 -0.946 1.186
C 0.521 -0.134 -0.726
C 0.882 1.374 2.411
C -0.949 0.123 -0.604
H 0.825 -0.411 -3.669
O 0.238 -0.262 -2.926

C=CC/C(CC(=O)O)=N\O, C6H9NO3

Rotational constants (GHz): 1.676, 0.882, 0.672

19
C=CC/C(CC(=O)O)=N\O
H 1.353 0.150 -2.290
N -1.257 1.378 -0.984
H -1.888 -1.147 3.501
H -1.114 2.837 -2.125
O -1.968 -1.303 2.552
H -2.355 -0.467 0.142
C -1.250 -0.336 1.947
C 1.542 -0.202 -1.283
H 1.258 0.232 0.793
C -0.550 0.592 -0.267
H -0.908 -1.462 0.192
C -1.310 -0.479 0.448
H 1.285 1.655 -0.253
C 0.950 0.622 -0.175
C 2.241 -1.318 -1.086
O -0.458 2.309 -1.666
O -0.652 0.510 2.555
H 2.442 -1.685 -0.087
H 2.639 -1.886 -1.914